**Computed bonds broken and formed (gas phase, 298.15 K, bond dissociation enthalpies in kJ/mol, machine-learned potential, ±2 kJ/mol)**

COc1ccccc1F + CCl → C + COc1c(F)cccc1Cl
Broken: H-C in COc1ccccc1F 471.9, C-Cl in CCl 349.7
Formed: H-C in C 438.0, C-Cl in COc1c(F)cccc1Cl 389.8
ΔH = 821.6 - 827.8 = -6.2 kJ/mol